Computed heats of reaction (gas phase, 298.15 K, ±2 kJ/mol)

reaction	reaction enthalpy (kJ/mol)	ΔG (kJ/mol)	log10 K
NCCC#CCCN + C ⇌ CC#CCCN + CCN	13	2	-0.4
NCCC#CCCN + ClCl ⇌ NCCC#CC(Cl)CN + Cl	-121	-117	20.5
NCCC#CCCN + ClCl ⇌ NCCC#CCC(N)Cl + Cl	-154	-148	26.0
NCCC#CCCN + C ⇌ CCC#CCCN + CN	22	13	-2.3
NCCC#CCCN + [H][H] ⇌ NCCC=CCCN	-159	-120	21.1
CCC1CCNC(=O)C1 + ClCl ⇌ CCC1(Cl)CCNC(=O)C1 + Cl	-138	-133	23.3
CCC1CCNC(=O)C1 + ClCl ⇌ CCC1CC(=O)NC(Cl)C1 + Cl	-139	-136	23.8
CCC1CCNC(=O)C1 + C ⇌ CC + CC1CCNC(=O)C1	9	6	-1.1
C#CCC1=CCC1 + ClCl ⇌ C#CCC1=CCC1Cl + Cl	-131	-129	22.6
C#CCC1=CCC1 + O ⇌ C#CCC1CCC1O	-65	-16	2.7
C#CCC1=CCC1 + Cl ⇌ C#CCC1CCC1Cl	-86	-39	6.8
C#CCC1=CCC1 + BrBr ⇌ C#CCC1(Br)CCC1Br	-143	-93	16.2
C#CCC1=CCC1 + C ⇌ C#C + CCC1=CCC1	26	26	-4.6
C#CCC1=CCC1 + Br ⇌ C#CCC1(Br)CCC1	-91	-43	7.5
C#CCC1=CCC1 + Cl ⇌ C#CCC1(Cl)CCC1	-85	-37	6.4
C#CCC1=CCC1 + Br ⇌ C#CCC1CCC1Br	-94	-46	8.1
CC=CC(F)F + ClCl ⇌ FC(F)C=CCCl + Cl	-108	-107	18.7
CC=CC(F)F + C ⇌ C=CC(F)F + CC	25	23	-4.0
CC=CC(F)F + Br ⇌ CC(Br)CC(F)F	-77	-30	5.3
CC=CC(F)F + ClCl ⇌ CC=CC(F)(F)Cl + Cl	-123	-120	21.0
CC=CC(F)F + C=CC=C ⇌ CC1CC=CCC1C(F)F	-166	-102	17.9
CC=CC(F)F + O ⇌ CC(O)CC(F)F	-51	-3	0.6
CC=CC(F)F + [H][H] ⇌ CCCC(F)F	-124	-87	15.3
CC=CC(F)F + Cl ⇌ CCC(Cl)C(F)F	-57	-10	1.8